Conformers (computed, isolated molecules, atoms numbered as in the SMILES, hydrogens last, machine-learned potential, ±0.4 kJ/mol)

C=C[C@@H](c1ccccc1)c1ccc([N+](=O)[O-])cc1:

conformer,shape,relative energy (kJ/mol)
1,C1-C2-C3-C4 -125°; C2-C3-C4-C5 27°; C2-C3-C10-C11 92°; C12-C13-N14-O15 -179°,0.00
2,C1-C2-C3-C4 -125°; C2-C3-C4-C5 30°; C2-C3-C10-C11 96°; C12-C13-N14-O15 -178°,0.09
3,C1-C2-C3-C4 -1°; C2-C3-C4-C5 81°; C2-C3-C10-C11 -29°; C12-C13-N14-O15 0°,0.25
4,C1-C2-C3-C4 120°; C2-C3-C4-C5 74°; C2-C3-C10-C11 -169°; C12-C13-N14-O15 1°,2.19
5,C1-C2-C3-C4 116°; C2-C3-C4-C5 173°; C2-C3-C10-C11 95°; C12-C13-N14-O15 0°,2.77

CC#C[C@@H](O)[C@@H](O)CC(F)F:

conformer,shape,relative energy (kJ/mol)
1,C3-C4-O5-H16 -35°; C3-C4-C6-O7 -64°; C4-C6-O7-H18 -48°; C4-C6-C8-C9 175°; C6-C8-C9-F10 -65°; hydrogen bond O7-H···O5 2.24 Å,0.00
2,C3-C4-O5-H16 -55°; C3-C4-C6-O7 177°; C4-C6-O7-H18 49°; C4-C6-C8-C9 176°; C6-C8-C9-F10 177°; hydrogen bond O7-H···O5 2.25 Å,1.36
3,C3-C4-O5-H16 29°; C3-C4-C6-O7 179°; C4-C6-O7-H18 46°; C4-C6-C8-C9 177°; C6-C8-C9-F10 177°; hydrogen bond O7-H···O5 2.23 Å,1.95
4,C3-C4-O5-H16 -41°; C3-C4-C6-O7 59°; C4-C6-O7-H18 -59°; C4-C6-C8-C9 179°; C6-C8-C9-F10 180°,3.39
5,C3-C4-O5-H16 44°; C3-C4-C6-O7 -175°; C4-C6-O7-H18 31°; C4-C6-C8-C9 -66°; C6-C8-C9-F10 76°; hydrogen bond O7-H···O5 2.10 Å,5.08

CC(=O)CBc1ccc(C)cc1:

conformer,shape,relative energy (kJ/mol)
1,C1-C2-C4-B5 78°; C2-C4-B5-C6 143°; C4-B5-C6-C7 174°,0.00
2,C1-C2-C4-B5 -84°; C2-C4-B5-C6 -86°; C4-B5-C6-C7 -175°,1.04
3,C1-C2-C4-B5 85°; C2-C4-B5-C6 98°; C4-B5-C6-C7 -6°,1.10

CC(C)[C@@H]1CSN[C@H]1C(F)(F)F:

conformer,shape,relative energy (kJ/mol)
1,C1-C2-C4-C5 -55°; N7-C8-C9-F10 -176°,0.00
2,C1-C2-C4-C5 -175°; N7-C8-C9-F10 -179°,2.77
3,C1-C2-C4-C5 -168°; N7-C8-C9-F10 63°,7.54
4,C1-C2-C4-C5 -178°; N7-C8-C9-F10 -55°,11.74

CSc1c(N)cc(N)nc1OC(=O)C1CNC1:

conformer,shape,relative energy (kJ/mol)
1,C1-S2-C3-C4 -76°; C3-C4-N5-H21 -159°; C6-C7-N8-H24 27°; N9-C10-O11-C12 108°; C10-O11-C12-O13 -7°,0.00
2,C1-S2-C3-C4 -76°; C3-C4-N5-H21 -160°; C6-C7-N8-H24 164°; N9-C10-O11-C12 107°; C10-O11-C12-O13 -4°,0.56
3,C1-S2-C3-C4 77°; C3-C4-N5-H21 160°; C6-C7-N8-H24 164°; N9-C10-O11-C12 -108°; C10-O11-C12-O13 6°,2.73
4,C1-S2-C3-C4 92°; C3-C4-N5-H21 160°; C6-C7-N8-H24 164°; N9-C10-O11-C12 101°; C10-O11-C12-O13 -5°,4.05
5,C1-S2-C3-C4 87°; C3-C4-N5-H21 21°; C6-C7-N8-H24 164°; N9-C10-O11-C12 99°; C10-O11-C12-O13 -2°,5.81

FC(F)(F)c1cccnc1Cc1nnsn1:

conformer,shape,relative energy (kJ/mol)
1,F1-C2-C5-C6 -120°; N9-C10-C11-C12 -53°; C10-C11-C12-N13 -54°,0.00
2,F1-C2-C5-C6 1°; N9-C10-C11-C12 -64°; C10-C11-C12-N13 -44°,0.23
3,F1-C2-C5-C6 128°; N9-C10-C11-C12 -92°; C10-C11-C12-N13 5°,0.46
4,F1-C2-C5-C6 119°; N9-C10-C11-C12 -55°; C10-C11-C12-N13 125°,0.77